**Calculated torsional profiles (isolated molecules, the rest relaxed at each angle, atoms numbered as in the SMILES, hydrogens last, machine-learned potential, ±0.4 kJ/mol)**

C/N=N/CC(C)=O

N3-C4-C5-C6 angle (degrees): torsional energy (kJ/mol)
-165: 3
-150: 3
-135: 5
-120: 7
-105: 7
-90: 5
-75: 3
-60: 2
-45: 1
-30: 0
-15: 0
0: 0
15: 0
30: 0
45: 1
60: 2
75: 3
90: 5
105: 7
120: 7
135: 5
150: 3
165: 3
180: 4

CC(=O)OC(C)=C=O

C2-O4-C5-C6 angle (degrees): torsional energy (kJ/mol)
-165: 2
-150: 6
-135: 12
-120: 15
-105: 16
-90: 14
-75: 13
-60: 15
-45: 19
-30: 25
-15: 31
0: 33
15: 31
30: 25
45: 19
60: 15
75: 13
90: 14
105: 16
120: 15
135: 12
150: 6
165: 2
180: 0

N=C(O)CCl

N1-C2-C4-Cl5 angle (degrees): torsional energy (kJ/mol)
-165: 17
-150: 14
-135: 12
-120: 10
-105: 10
-90: 11
-75: 13
-60: 12
-45: 8
-30: 4
-15: 1
0: 0
15: 1
30: 4
45: 8
60: 12
75: 13
90: 11
105: 10
120: 10
135: 12
150: 14
165: 17
180: 19

N=C/C=C/c1ccco1

N1-C2-C3-C4 angle (degrees): torsional energy (kJ/mol)
-165: 2
-150: 8
-135: 16
-120: 26
-105: 34
-90: 35
-75: 31
-60: 24
-45: 18
-30: 14
-15: 12
0: 11
15: 12
30: 14
45: 18
60: 24
75: 31
90: 35
105: 34
120: 26
135: 16
150: 8
165: 2
180: 0

CC(=N)CO

C1-C2-C4-O5 angle (degrees): torsional energy (kJ/mol)
-165: 2
-150: 6
-135: 13
-120: 17
-105: 19
-90: 19
-75: 17
-60: 16
-45: 17
-30: 19
-15: 21
0: 23
15: 21
30: 19
45: 17
60: 16
75: 17
90: 19
105: 19
120: 17
135: 13
150: 6
165: 2
180: 0